Relaxed molecules, computed positions (Å). Atoms in the order of the SMILES, hydrogens last

NC(=O)[C@H]1C(=O)OC[C@H]1O:

Double bonds: C2=O3, C5=O6

Angles: N1–C2–O3 124°, N1–C2–C4 115°, O3–C2–C4 120°, C2–C4–C5 116°, C2–C4–C9 114°, C5–C4–C9 103°, C4–C5–O6 128°, C4–C5–O7 109°, O6–C5–O7 123°, C5–O7–C8 111°, O7–C8–C9 106°, C4–C9–C8 101°, C4–C9–O10 112°, C8–C9–O10 108°

atom	x (Å)	y (Å)	z (Å)
N1	1.924	0.080	-1.684
C2	1.249	-0.655	-0.785
O3	1.279	-1.876	-0.732
C4	0.461	0.137	0.247
C5	-0.232	1.395	-0.257
O6	0.173	2.179	-1.072
O7	-1.403	1.542	0.375
C8	-1.610	0.470	1.317
C9	-0.674	-0.650	0.899
O10	-1.359	-1.453	-0.031
H11	1.685	1.054	-1.792
H12	2.400	-0.412	-2.420
H13	1.173	0.466	1.010
H14	-2.649	0.166	1.250
H15	-1.383	0.845	2.314
H16	-0.333	-1.233	1.755
H17	-0.700	-2.059	-0.395

CC(=O)O[C@@H]1C=C[C@H](C(F)(F)F)C=C1:

Double bonds: C2=O3, C6=C7, C13=C14

Angles: C1–C2–O3 126°, C1–C2–O4 111°, O3–C2–O4 124°, C2–O4–C5 116°, O4–C5–C6 110°, O4–C5–C14 106°, C6–C5–C14 113°, C5–C6–C7 123°, C6–C7–C8 123°, C7–C8–C9 110°, C7–C8–C13 113°, C9–C8–C13 110°, C8–C9–F10 111°, C8–C9–F11 111°, C8–C9–F12 112°, F10–C9–F11 107°, F10–C9–F12 107°, F11–C9–F12 107°, C8–C13–C14 123°, C5–C14–C13 124°

C8 [C@H]: H21, C9, C13 anticlockwise seen from C7

atom	x (Å)	y (Å)	z (Å)
C1	-3.109	-0.830	2.239
C2	-2.631	-0.105	1.019
O3	-3.317	0.222	0.083
O4	-1.306	0.134	1.091
C5	-0.729	0.817	-0.053
C6	-0.516	-0.154	-1.169
C7	0.678	-0.405	-1.700
C8	1.937	0.270	-1.245
C9	2.997	-0.761	-0.899
F10	4.152	-0.171	-0.563
F11	3.255	-1.559	-1.944
F12	2.636	-1.540	0.120
C13	1.727	1.205	-0.093
C14	0.531	1.445	0.437
H15	-2.783	-0.309	3.136
H16	-2.668	-1.825	2.257
H17	-4.189	-0.905	2.213
H18	-1.448	1.579	-0.360
H19	-1.399	-0.651	-1.544
H20	0.772	-1.114	-2.511
H21	2.371	0.824	-2.085
H22	2.604	1.701	0.301
H23	0.433	2.132	1.267

NC(=O)C[C@H](O)[C@H](O)F:

Double bond: C2=O3

Angles: N1–C2–O3 122°, N1–C2–C4 117°, O3–C2–C4 121°, C2–C4–C5 113°, C4–C5–O6 113°, C4–C5–C7 112°, O6–C5–C7 110°, C5–C7–O8 111°, C5–C7–F9 108°, O8–C7–F9 110°

C5 [C@H]: H14, O6, C7 anticlockwise seen from C4
C7 [C@H]: H16, O8, F9 anticlockwise seen from C5

atom	x (Å)	y (Å)	z (Å)
N1	0.662	0.913	2.303
C2	-0.136	0.934	1.213
O3	-1.354	1.015	1.304
C4	0.557	0.954	-0.133
C5	-0.096	0.023	-1.151
O6	-1.492	0.206	-1.244
C7	0.209	-1.449	-0.874
O8	-0.631	-2.264	-1.569
F9	0.071	-1.676	0.500
H10	0.212	0.814	3.196
H11	1.620	0.631	2.224
H12	0.483	1.978	-0.503
H13	1.615	0.710	-0.039
H14	0.318	0.239	-2.138
H15	-1.796	0.479	-0.360
H16	1.237	-1.711	-1.115
H17	-1.477	-1.795	-1.612

C=CCN=C:

Double bonds: C1=C2, N4=C5

Angles: C1–C2–C3 124°, C2–C3–N4 110°, C3–N4–C5 117°

atom	x (Å)	y (Å)	z (Å)
C1	1.589	0.158	1.349
C2	0.846	-0.658	0.606
C3	-0.581	-0.383	0.248
N4	-0.770	-0.494	-1.191
C5	-1.217	0.533	-1.785
H6	2.611	-0.084	1.600
H7	1.191	1.090	1.728
H8	1.262	-1.582	0.223
H9	-1.218	-1.142	0.709
H10	-0.884	0.598	0.634
H11	-1.456	1.465	-1.264
H12	-1.374	0.497	-2.857